Computed bond strengths (isolated molecules, 298.15 K, machine-learned potential, ±1.8 kJ/mol)

**CC(=O)CC#CF**

| bond | radicals formed | bond dissociation enthalpy (kJ/mol) |
| --- | --- | --- |
| C-F | [C]#CCC(C)=O + [F] | 539 |
| C-C | [CH2]C(C)=O + [C]#CF | 488 |
| C-H | [CH2]C(=O)CC#CF + [H] | 402 |
| C-C | [CH3] + O=[C]CC#CF | 358 |
| C-H | CC(=O)[CH]C#CF + [H] | 354 |
| C-C | C[C]=O + [CH2]C#CF | 303 |

**CC(=O)CC#CS**

| bond | radicals formed | bond dissociation enthalpy (kJ/mol) |
| --- | --- | --- |
| C-C | [CH2]C(C)=O + [C]#CS | 459 |
| C-S | [C]#CCC(C)=O + [SH] | 452 |
| C-H | [CH2]C(=O)CC#CS + [H] | 401 |
| C-C | [CH3] + O=[C]CC#CS | 360 |
| C-H | CC(=O)[CH]C#CS + [H] | 340 |
| S-H | CC(=O)CC#C[S] + [H] | 317 |
| C-C | C[C]=O + [CH2]C#CS | 291 |